Relaxed molecules: calculated positions (Å); atoms in no particular order

atom	x (Å)	y (Å)	z (Å)
N1	-0.66	1.12	-1.11
S2	1.62	0.61	1.80
H3	-3.08	2.08	-0.93
C4	3.16	-0.86	0.39
H5	-1.08	-0.50	1.63
H6	-4.33	0.80	-1.02
C7	0.88	-0.55	0.76
C8	-1.23	0.30	-0.33
O9	-2.57	0.18	-0.28
H10	-2.98	0.85	-2.20
C11	-0.60	-0.66	0.66
H12	4.04	-1.30	-0.04
H13	-0.87	-1.67	0.35
C14	3.19	0.15	1.31
C15	-3.28	1.04	-1.17
H16	4.06	0.63	1.73
H17	1.58	-2.03	-0.63
C18	1.83	-1.26	0.08
H19	0.35	1.06	-1.00

Bonds of each atom but hydrogen, with their lengths:
N1: C8 1.27, H19 1.02
S2: C7 1.72, C14 1.71
C4: H12 1.07, C14 1.37, C18 1.42
C7: S2 1.72, C11 1.49, C18 1.37
C8: N1 1.27, O9 1.35, C11 1.52
O9: C8 1.35, C15 1.43
C11: H5 1.09, C7 1.49, C8 1.52, H13 1.09
C14: S2 1.71, C4 1.37, H16 1.08
C15: H3 1.09, H6 1.09, O9 1.43, H10 1.09
C18: C4 1.42, C7 1.37, H17 1.08

Double bond: N1=C8
Aromatic bonds: S2:C7, S2:C14, C4:C14, C4:C18, C7:C18

SMILES: COC(=N)Cc1cccs1

Atoms in the order of the SMILES: C15, O9, C8, N1, C11, C7, C18, C4, C14, S2

atom	x (Å)	y (Å)	z (Å)
H1	-1.80	-0.77	1.12
H2	0.61	2.04	-0.69
O3	-2.01	-0.89	-2.51
H4	-0.26	-1.61	0.93
H5	1.77	1.58	1.40
O6	-2.04	-2.26	-0.82
N7	-0.84	-0.37	-0.67
C8	1.13	1.09	-0.59
C9	-0.78	-0.67	0.76
H10	0.02	0.20	2.54
C11	1.27	0.76	0.88
H12	2.10	1.17	-1.08
Cl13	2.36	-0.65	1.08
C14	0.32	0.07	-1.37
N15	-1.69	-1.25	-1.40
C16	-0.08	0.47	1.49
H17	-0.69	1.37	1.43
O18	0.59	-0.27	-2.48

Bonds of each atom but hydrogen, with their lengths:
O3: N15 1.21
O6: N15 1.22
N7: C9 1.46, C14 1.42, N15 1.42
C8: H2 1.09, C11 1.51, H12 1.09, C14 1.52
C9: H1 1.09, H4 1.09, N7 1.46, C16 1.52
C11: H5 1.09, C8 1.51, Cl13 1.79, C16 1.51
Cl13: C11 1.79
C14: N7 1.42, C8 1.52, O18 1.19
N15: O3 1.21, O6 1.22, N7 1.42
C16: C9 1.52, H10 1.09, C11 1.51, H17 1.09
O18: C14 1.19

Double bonds: O6=N15, C14=O18

SMILES: O=C1C[C@H](Cl)CCN1[N+](=O)[O-]

Atoms in the order of the SMILES: O18, C14, C8, C11, Cl13, C16, C9, N7, N15, O6, O3

atom	x (Å)	y (Å)	z (Å)
H1	-3.63	0.59	3.07
H2	0.03	-2.23	0.35
H3	-0.77	1.64	-1.33
H4	-0.62	-0.04	-3.12
C5	-2.25	0.17	1.48
H6	0.85	1.29	-0.79
F7	3.13	0.50	-3.14
H8	-1.48	-0.66	-0.81
C9	0.78	-1.96	-1.66
N10	-2.28	2.11	5.90
C11	0.44	-1.42	-0.27
H12	0.70	1.11	-3.27
C13	-0.03	0.84	-1.25
H14	0.44	1.73	3.76
H15	1.06	0.88	1.53
C16	-1.63	1.21	3.55
C17	-1.99	1.71	4.85
H18	1.51	-2.76	-1.59
C19	-0.31	1.29	3.12
C20	0.03	0.81	1.86
C21	-0.57	-0.27	-0.35
C22	2.67	-0.42	-2.23
H23	1.38	-1.28	-3.61
H24	1.35	-1.08	0.23
H25	-0.13	-2.39	-2.10
C26	-2.61	0.65	2.73
C27	0.30	0.31	-2.64
F28	3.53	-1.47	-2.28
H29	2.76	0.03	-1.24
C30	1.28	-0.87	-2.61
H31	-3.01	-0.26	0.84
C32	-0.93	0.25	1.02

Bonds of each atom but hydrogen, with their lengths:
C5: C26 1.39, H31 1.08, C32 1.40
F7: C22 1.37
C9: C11 1.53, H18 1.09, H25 1.10, C30 1.53
N10: C17 1.16
C11: H2 1.10, C9 1.53, C21 1.53, H24 1.09
C13: H3 1.09, H6 1.09, C21 1.53, C27 1.52
C16: C17 1.44, C19 1.39, C26 1.40
C17: N10 1.16, C16 1.44
C19: H14 1.08, C16 1.39, C20 1.39
C20: H15 1.08, C19 1.39, C32 1.39
C21: H8 1.09, C11 1.53, C13 1.53, C32 1.51
C22: F7 1.37, F28 1.36, H29 1.09, C30 1.51
C26: H1 1.08, C5 1.39, C16 1.40
C27: H4 1.10, H12 1.09, C13 1.52, C30 1.53
F28: C22 1.36
C30: C9 1.53, C22 1.51, H23 1.09, C27 1.53
C32: C5 1.40, C20 1.39, C21 1.51

Triple bond: N10#C17
Aromatic bonds: C5:C26, C5:C32, C16:C19, C16:C26, C19:C20, C20:C32

SMILES: N#Cc1ccc([C@@H]2CC[C@H](C(F)F)CC2)cc1

Atoms in the order of the SMILES: N10, C17, C16, C19, C20, C32, C21, C11, C9, C30, C22, F28, F7, C27, C13, C5, C26

atom	x (Å)	y (Å)	z (Å)
O1	1.62	-3.18	0.58
C2	-0.30	1.51	-0.21
C3	-0.64	0.14	-0.67
C4	-0.92	3.53	0.97
H5	1.18	-0.88	0.08
H6	0.09	-5.26	0.95
C7	0.96	2.04	-0.45
C8	0.34	4.04	0.72
H9	2.26	3.74	-0.18
C10	1.29	3.31	0.01
H11	1.68	1.47	-1.02
C12	0.24	-1.01	-0.44
H13	-1.70	-0.06	-0.77
H14	0.34	-5.25	-0.79
N15	-0.27	-2.32	-0.32
C16	0.51	-3.35	0.13
H17	-1.14	-2.53	-0.77
Cl18	0.74	5.63	1.29
C19	-0.12	-4.72	0.04
C20	-1.24	2.26	0.49
O21	0.16	-0.41	-1.73
H22	-1.20	-4.68	-0.13
H23	-1.65	4.11	1.51
H24	-2.22	1.85	0.68

Bonds of each atom but hydrogen, with their lengths:
O1: C16 1.21
C2: C3 1.48, C7 1.39, C20 1.39
C3: C2 1.48, C12 1.47, H13 1.08, O21 1.44
C4: C8 1.38, C20 1.39, H23 1.08
C7: C2 1.39, C10 1.39, H11 1.08
C8: C4 1.38, C10 1.39, Cl18 1.74
C10: C7 1.39, C8 1.39, H9 1.08
C12: C3 1.47, H5 1.08, N15 1.41, O21 1.42
N15: C12 1.41, C16 1.37, H17 1.00
C16: O1 1.21, N15 1.37, C19 1.51
Cl18: C8 1.74
C19: H6 1.08, H14 1.09, C16 1.51, H22 1.09
C20: C2 1.39, C4 1.39, H24 1.08
O21: C3 1.44, C12 1.42

Double bond: O1=C16
Aromatic bonds: C2:C7, C2:C20, C4:C8, C4:C20, C7:C10, C8:C10

SMILES: CC(=O)N[C@H]1O[C@@H]1c1ccc(Cl)cc1

Atoms in the order of the SMILES: C19, C16, O1, N15, C12, O21, C3, C2, C7, C10, C8, Cl18, C4, C20